Vibrations, computed (isolated molecules, harmonic)

**C[C@@H]1CC[C@@H]1OCCO[C@@]1(C(=O)O)CCCN1C, C13H23NO4**

Harmonic vibrations (cm^-1): 18, 31, 59, 77, 88, 103, 131, 136, 180, 196, 204, 212, 226, 230, 268, 280, 298, 326, 345, 354, 400, 401, 424, 473, 497, 536, 581, 638, 662, 671, 730, 747, 751, 825, 856, 864, 896, 901, 915, 919, 931, 944, 953, 975, 979, 1009, 1016, 1020, 1070, 1076, 1102, 1125, 1131, 1142, 1151, 1156, 1163, 1173, 1196, 1203, 1219, 1227, 1234, 1260, 1261, 1265, 1270, 1276, 1289, 1294, 1295, 1305, 1341, 1348, 1367, 1376, 1380, 1395, 1405, 1423, 1443, 1467, 1474, 1485, 1497, 1500, 1503, 1507, 1508, 1511, 1513, 1519, 1531, 1816, 2970, 3009, 3012, 3027, 3038, 3041, 3052, 3063, 3064, 3067, 3070, 3076, 3077, 3084, 3093, 3106, 3118, 3120, 3126, 3133, 3138, 3142, 3549
Zero-point energy: 225.4 kcal/mol
Entropy at 298.15 K (vibrations below 60 cm^-1 counted as 60): 572.8 J/(mol K)
Rotational constants (GHz): 0.808, 0.250, 0.236

**C[C@@H]1CC[C@@H]1OCCO[C@]1(C(=O)O)CCCN1C, C13H23NO4**

Harmonic vibrations (cm^-1): 24, 32, 42, 65, 81, 92, 112, 152, 182, 186, 206, 234, 236, 240, 250, 278, 300, 324, 336, 346, 400, 404, 438, 471, 554, 560, 584, 612, 655, 659, 740, 744, 760, 831, 836, 851, 883, 893, 904, 920, 922, 949, 952, 980, 992, 1010, 1018, 1040, 1064, 1084, 1104, 1114, 1132, 1136, 1151, 1156, 1168, 1180, 1190, 1196, 1225, 1227, 1239, 1259, 1266, 1273, 1275, 1284, 1286, 1296, 1302, 1314, 1346, 1354, 1368, 1373, 1389, 1405, 1414, 1421, 1442, 1464, 1474, 1489, 1496, 1498, 1502, 1504, 1504, 1509, 1517, 1523, 1529, 1843, 2995, 2998, 3020, 3027, 3028, 3048, 3058, 3059, 3066, 3067, 3075, 3079, 3095, 3097, 3102, 3116, 3116, 3118, 3120, 3127, 3139, 3139, 3518
Zero-point energy: 225.5 kcal/mol
Entropy at 298.15 K (vibrations below 60 cm^-1 counted as 60): 575.0 J/(mol K)
Rotational constants (GHz): 0.725, 0.275, 0.250